**Computed acidities (gas phase, 298.15 K, ±0.6 kcal/mol)**

CN(CC(C)(C)C)C(=O)CCc1ccccc1:

ion formed: atom; deprotonation enthalpy (kcal/mol)
- CN(CC(C)(C)C)C(=O)[CH-]Cc1ccccc1: C; 368.3

C=CCOC(=O)C(O)OC:

- C=CCOC(=O)C([O-])OC: O; 357.2
- C=CCOC(=O)[C-](O)OC: C; 374.0